Enthalpies of homolysis, computed (gas phase, 298.15 K, ±0.5 kcal/mol):

C=CCNC(=O)CCl:

bond	radicals formed	enthalpy of homolysis (kcal/mol)
C-H	C=C[CH]NC(=O)CCl + [H]	79.6
C-Cl	[CH2]C(=O)NCC=C + [Cl]	80.5
C-N	[CH2]C=C + [NH]C(=O)CCl	84.1
C-C	C=CCN[C]=O + [CH2]Cl	85.7
C-H	C=CCNC(=O)[CH]Cl + [H]	93.4
C-C	[CH]=C + [CH2]NC(=O)CCl	93.8
C-N	C=CC[NH] + O=[C]CCl	99.0
C-H	C=[C]CNC(=O)CCl + [H]	109.5
N-H	C=CC[N]C(=O)CCl + [H]	110.2
C-H	[CH]=CCNC(=O)CCl + [H]	111.2

C=CCNC(=O)CF:

bond	radicals formed	enthalpy of homolysis (kcal/mol)
C-H	C=C[CH]NC(=O)CF + [H]	79.7
C-N	[CH2]C=C + [NH]C(=O)CF	85.3
C-C	C=CCN[C]=O + [CH2]F	89.2
C-C	[CH]=C + [CH2]NC(=O)CF	93.8
C-H	C=CCNC(=O)[CH]F + [H]	95.6
C-N	C=CC[NH] + O=[C]CF	100.5
C-F	[CH2]C(=O)NCC=C + [F]	108.8
C-H	C=[C]CNC(=O)CF + [H]	109.3
C-H	[CH]=CCNC(=O)CF + [H]	111.3
N-H	C=CC[N]C(=O)CF + [H]	112.1

C=CCNC(=O)COC:

bond	radicals formed	enthalpy of homolysis (kcal/mol)
C-H	C=C[CH]NC(=O)COC + [H]	79.7
C-O	[CH2]C(=O)NCC=C + C[O]	83.1
C-O	C=CCNC(=O)C[O] + [CH3]	83.6
C-N	[CH2]C=C + COCC([NH])=O	84.4
C-C	C=CCN[C]=O + [CH2]OC	85.3
C-H	C=CCNC(=O)[CH]OC + [H]	89.5
C-C	[CH]=C + [CH2]NC(=O)COC	93.4
C-H	[CH2]OCC(=O)NCC=C + [H]	97.1
C-N	C=CC[NH] + COC[C]=O	99.3
C-H	C=[C]CNC(=O)COC + [H]	109.1
C-H	[CH]=CCNC(=O)COC + [H]	111.2
N-H	C=CC[N]C(=O)COC + [H]	111.4

C=CCNC(=O)CSC:

bond	radicals formed	enthalpy of homolysis (kcal/mol)
C-S	[CH2]C(=O)NCC=C + C[S]	71.1
C-S	C=CCNC(=O)C[S] + [CH3]	74.5
C-H	C=C[CH]NC(=O)CSC + [H]	78.9
C-C	C=CCN[C]=O + [CH2]SC	81.4
C-N	[CH2]C=C + CSCC([NH])=O	82.5
C-H	C=CCNC(=O)[CH]SC + [H]	89.3
C-C	[CH]=C + [CH2]NC(=O)CSC	93.4
C-H	[CH2]SCC(=O)NCC=C + [H]	94.9
C-N	C=CC[NH] + CSC[C]=O	98.6
N-H	C=CC[N]C(=O)CSC + [H]	108.9
C-H	C=[C]CNC(=O)CSC + [H]	109.0
C-H	[CH]=CCNC(=O)CSC + [H]	111.0

CC#CCC(=O)NCF:

bond	radicals formed	enthalpy of homolysis (kcal/mol)
C-C	[CH2]C#CC + O=[C]NCF	77.9
C-H	CC#C[CH]C(=O)NCF + [H]	85.4
C-H	[CH2]C#CCC(=O)NCF + [H]	91.5
C-N	CC#CC[C]=O + [NH]CF	98.2
C-H	CC#CCC(=O)N[CH]F + [H]	98.7
C-N	CC#CCC([NH])=O + [CH2]F	103.4
C-F	[CH2]NC(=O)CC#CC + [F]	108.8
N-H	CC#CCC(=O)[N]CF + [H]	111.6
C-C	[C]#CC + [CH2]C(=O)NCF	121.6
C-C	[CH3] + [C]#CCC(=O)NCF	126.5

CC#CCNC(=O)CO:

bond	radicals formed	enthalpy of homolysis (kcal/mol)
C-H	CC#C[CH]NC(=O)CO + [H]	82.7
C-N	[CH2]C#CC + [NH]C(=O)CO	83.6
C-H	CC#CCNC(=O)[CH]O + [H]	85.1
C-C	CC#CCN[C]=O + [CH2]O	86.0
C-H	[CH2]C#CCNC(=O)CO + [H]	91.5
C-O	[CH2]C(=O)NCC#CC + [OH]	91.9
C-N	CC#CC[NH] + O=[C]CO	99.1
O-H	CC#CCNC(=O)C[O] + [H]	105.7
N-H	CC#CC[N]C(=O)CO + [H]	108.8
C-C	[C]#CC + [CH2]NC(=O)CO	116.3
C-C	[CH3] + [C]#CCNC(=O)CO	126.7